## Electron affinities of radicals (computed, isolated molecules, 298.15 K, from a machine-learned potential, ±3 kJ/mol)

radical	anion	electron affinity (kJ/mol)
[NH]NC1OCNCC1[N+](=O)[O-]	[NH-]NC1OCNCC1[N+](=O)[O-]	92
NNC1OC[N]CC1[N+](=O)[O-]	NNC1OC[N-]CC1[N+](=O)[O-]	213
CC(C)(C)C[N]C(=O)c1cccc(F)c1	CC(C)(C)C[N-]C(=O)c1cccc(F)c1	301
CC(C)(C)c1cccc(C(=O)[N]CC(N)=O)c1	CC(C)(C)c1cccc(C(=O)[N-]CC(N)=O)c1	332
CC(C)(C)c1cccc(C(=O)N[CH]C(N)=O)c1	CC(C)(C)c1cccc(C(=O)N[CH-]C(N)=O)c1	161
CC(C)(C)c1cccc(C(=O)NCC([NH])=O)c1	CC(C)(C)c1cccc(C(=O)NCC([NH-])=O)c1	339
[O]B(O)C=O	O=CB([O-])O	312